Distorted molecules: calculated positions (bohr), relaxed positions (bohr), forces (hartree/bohr, ±0.00018) and work on the way back, half of force times distance (hartree); atoms in the order of the SMILES, hydrogens last

CC(=O)O[C@H](Cc1ccc(F)cc1)C(N)=O:

atom x y z x0 y0 z0 Fx Fy Fz work
C1 -6.031 0.735 2.885 -5.877 0.661 2.889 0.0383 -0.0437 0.0222 0.0046
C2 -4.914 1.324 0.515 -4.774 1.370 0.380 0.0356 0.0386 -0.0834 0.0090
O3 -5.889 1.428 -1.564 -5.873 1.378 -1.607 -0.0045 -0.0108 0.0213 -0.0002
O4 -2.385 2.046 0.703 -2.310 2.010 0.627 -0.0093 -0.0033 -0.0049 -0.0001
C5 -1.104 2.627 -1.697 -1.016 2.687 -1.661 0.0443 0.0204 0.0550 0.0036
C6 -0.378 0.330 -3.063 -0.257 0.350 -3.178 0.0503 0.0213 -0.0445 0.0058
C7 1.178 -1.476 -1.697 1.291 -1.487 -1.660 0.0601 0.0248 0.0122 0.0035
C8 0.182 -3.398 -0.461 0.133 -3.494 -0.406 -0.0240 -0.0797 0.0565 0.0060
C9 1.606 -5.148 1.123 1.524 -5.167 1.069 -0.0329 0.0071 -0.0199 0.0018
C10 4.103 -4.864 1.323 4.101 -4.794 1.267 0.0659 0.0316 -0.0117 0.0014
F11 5.613 -6.386 2.766 5.466 -6.401 2.686 -0.0170 0.0032 -0.0080 0.0015
C12 5.441 -2.853 0.021 5.326 -2.838 0.041 -0.0852 0.0066 -0.0064 0.0049
C13 3.862 -1.104 -1.361 3.902 -1.188 -1.424 0.0299 -0.0228 0.0027 0.0015
C14 1.451 4.334 -1.000 1.296 4.257 -0.978 -0.0742 -0.0513 0.0021 0.0077
N15 1.577 4.858 1.461 1.598 4.825 1.487 -0.0239 -0.0140 0.0104 0.0001
O16 2.814 4.921 -2.698 2.731 4.946 -2.639 0.0212 0.0132 -0.0093 -0.0010
H17 -4.799 -0.866 3.576 -4.800 -0.890 3.700 -0.0172 0.0136 0.0019 0.0000
H18 -5.692 2.282 4.088 -5.746 2.259 4.179 -0.0055 0.0169 0.0202 0.0009
H19 -7.888 0.120 2.630 -7.835 0.116 2.641 -0.0283 -0.0035 0.0025 -0.0007
H20 -2.113 3.886 -2.823 -2.258 3.867 -2.804 -0.0274 0.0167 -0.0164 0.0017
H21 -1.912 -0.547 -3.850 -1.977 -0.548 -3.860 -0.0447 -0.0227 -0.0150 0.0015
H22 0.761 0.937 -4.779 0.805 1.027 -4.806 -0.0129 0.0004 0.0188 -0.0005
H23 -1.839 -3.869 -0.415 -1.886 -3.770 -0.601 0.0064 0.0094 -0.0091 0.0012
H24 0.706 -6.760 1.994 0.647 -6.734 2.036 -0.0034 0.0031 0.0017 0.0002
H25 7.406 -2.672 0.208 7.347 -2.632 0.230 0.0214 0.0043 0.0007 -0.0005
H26 4.827 0.463 -2.345 4.827 0.356 -2.398 -0.0089 -0.0090 0.0064 0.0003
H27 0.365 4.120 2.807 0.466 4.054 2.795 0.0148 0.0077 -0.0249 0.0006
H28 3.031 5.848 1.946 3.153 5.780 1.998 0.0309 0.0221 0.0187 0.0016

Sum of the work: 0.0562 hartree. Energy above the relaxed shape: 0.0571 hartree

CC(=O)CCOC(=O)OCBr:

atom x y z x0 y0 z0 Fx Fy Fz work
C1 -4.169 1.985 4.994 -4.192 1.755 4.997 -0.0183 -0.1857 -0.0002 0.0216
C2 -1.735 1.661 4.378 -1.427 1.580 4.355 0.2662 -0.0048 -0.0058 0.0413
O3 0.282 1.532 5.960 0.207 1.647 5.959 -0.1106 0.0025 -0.0622 0.0043
C4 -0.662 1.497 1.373 -0.774 1.320 1.586 -0.1101 -0.1219 0.1087 0.0285
C5 1.956 1.036 1.153 2.045 1.066 1.196 0.0617 0.0189 0.0381 0.0038
O6 2.340 1.293 -1.539 2.644 1.030 -1.464 0.0328 -0.0308 -0.0061 0.0088
C7 2.228 -0.966 -2.566 2.201 -1.149 -2.604 -0.0428 -0.0744 -0.0277 0.0079
O8 1.342 -2.952 -1.685 1.387 -3.048 -1.668 0.0238 0.0459 0.0037 -0.0016
O9 2.875 -1.006 -5.057 2.853 -0.877 -5.054 0.0086 0.0427 0.0070 0.0027
C10 2.168 -3.105 -6.481 2.302 -2.966 -6.576 0.0291 0.0292 -0.0430 0.0060
Br11 -1.205 -3.028 -7.645 -1.195 -2.915 -7.701 -0.0229 0.0005 0.0016 -0.0001
H12 -4.569 1.802 6.775 -4.425 1.962 7.024 -0.0111 0.0026 0.1091 0.0130
H13 -4.968 3.359 4.286 -5.038 3.360 4.022 -0.0881 0.1319 -0.0839 0.0142
H14 -4.964 -0.116 4.390 -5.170 0.063 4.347 0.0041 0.0539 -0.0018 0.0044
H15 -1.466 2.895 0.448 -1.492 2.974 0.579 -0.0286 0.0712 -0.0502 -0.0001
H16 -1.865 -0.434 0.766 -1.760 -0.319 0.818 0.0325 0.0493 0.0066 0.0047
H17 2.643 -0.749 2.174 2.768 -0.639 2.081 -0.0116 0.0222 -0.0305 0.0019
H18 3.098 2.586 2.056 3.051 2.690 1.933 -0.0107 -0.0125 -0.0126 0.0004
H19 3.214 -2.956 -8.373 3.456 -2.805 -8.253 -0.0066 -0.0056 0.0382 0.0011
H20 2.502 -4.702 -5.397 2.560 -4.729 -5.570 0.0025 -0.0349 0.0110 -0.0004

Sum of the work: 0.1624 hartree. Energy above the relaxed shape: 0.1624 hartree

C#C[C@H]1C[C@@H]1/C=C\CCl:

atom x y z x0 y0 z0 Fx Fy Fz work
C1 -3.590 -3.280 3.984 -3.578 -3.284 3.983 0.0217 0.0400 -0.0275 0.0001
C2 -2.647 -1.509 2.784 -2.672 -1.549 2.815 -0.0323 -0.0684 0.0457 0.0025
C3 -1.545 0.462 1.448 -1.549 0.491 1.417 0.0158 0.0416 -0.0373 0.0011
C4 -0.249 2.636 2.858 -0.246 2.617 2.809 0.0036 -0.0168 -0.0385 0.0011
C5 1.332 0.804 1.283 1.304 0.732 1.369 -0.0202 -0.0379 0.0839 0.0053
C6 2.603 1.514 -0.938 2.612 1.526 -0.984 0.0098 0.0003 -0.0555 0.0013
C7 2.337 0.462 -3.234 2.282 0.505 -3.270 -0.0099 0.0043 -0.0118 0.0006
C8 0.599 -1.688 -3.826 0.594 -1.675 -3.820 0.0080 -0.0090 -0.0113 -0.0001
Cl9 -2.153 -0.645 -5.620 -2.106 -0.658 -5.624 0.0093 -0.0020 0.0050 0.0002
H10 -4.402 -4.811 4.992 -4.391 -4.803 5.012 -0.0005 0.0001 0.0003 0.0000
H11 -2.510 0.974 -0.351 -2.514 1.007 -0.307 0.0062 -0.0018 0.0174 0.0003
H12 -0.430 4.456 2.017 -0.446 4.482 2.003 -0.0054 0.0111 -0.0011 0.0002
H13 -0.220 2.526 4.841 -0.226 2.523 4.845 0.0031 -0.0017 0.0193 0.0000
H14 2.368 -0.577 2.548 2.295 -0.633 2.527 -0.0118 0.0156 -0.0169 0.0002
H15 3.898 3.029 -0.861 3.945 3.072 -0.804 0.0137 0.0170 0.0050 0.0008
H16 3.238 1.324 -4.898 3.296 1.284 -4.868 0.0004 -0.0054 0.0115 0.0003
H17 -0.113 -2.600 -2.155 -0.136 -2.560 -2.122 -0.0041 -0.0009 0.0057 0.0001
H18 1.537 -3.166 -4.992 1.535 -3.079 -4.980 -0.0073 0.0139 0.0058 0.0006

Sum of the work: 0.0147 hartree. Energy above the relaxed shape: 0.0145 hartree

COc1ccc(C[SiH2]NC(C)=O)cc1:

atom x y z x0 y0 z0 Fx Fy Fz work
C1 2.461 7.495 -3.547 2.535 7.429 -3.511 0.0584 -0.0399 -0.0112 0.0033
O2 3.393 4.837 -3.339 3.342 4.892 -3.341 -0.0298 0.0280 -0.0007 0.0015
C3 2.294 3.473 -1.329 2.390 3.501 -1.396 0.1397 -0.0052 -0.1761 0.0125
C4 3.224 1.111 -1.257 3.224 1.003 -1.252 -0.0014 -0.0922 0.0366 0.0051
C5 2.353 -0.563 0.583 2.361 -0.565 0.658 -0.0006 0.0393 -0.0112 -0.0005
C6 0.579 0.341 2.433 0.652 0.306 2.480 0.0476 -0.1362 0.0000 0.0041
C7 -0.436 -1.480 4.391 -0.364 -1.447 4.471 0.0239 0.0448 0.0220 0.0025
Si8 -3.314 -2.827 3.333 -3.468 -2.811 3.473 -0.0675 0.0164 0.0951 0.0120
N9 -3.400 -3.726 0.438 -3.406 -3.747 0.301 -0.0101 -0.0259 -0.1858 0.0130
C10 -1.658 -5.506 -0.657 -1.619 -5.436 -0.480 0.0223 0.0143 0.1533 0.0145
C11 -1.419 -5.892 -3.327 -1.388 -5.874 -3.281 -0.0185 0.0663 -0.0306 -0.0004
O12 -0.247 -6.493 1.103 -0.248 -6.465 1.064 -0.0399 0.0209 -0.0754 0.0018
C13 -0.047 2.632 2.321 -0.157 2.800 2.305 -0.0415 0.1598 -0.0244 0.0159
C14 0.889 4.336 0.253 0.694 4.407 0.394 -0.1768 0.0900 0.1952 0.0342
H15 0.518 7.665 -3.791 0.494 7.547 -3.793 -0.0345 -0.0030 -0.0044 0.0006
H16 3.502 8.284 -5.155 3.495 8.224 -5.139 -0.0056 -0.0042 0.0043 0.0002
H17 3.100 8.373 -1.875 3.051 8.496 -1.823 0.0021 0.0180 0.0189 0.0015
H18 4.583 0.397 -2.528 4.559 0.334 -2.645 0.0126 0.0017 -0.0163 0.0007
H19 3.108 -2.399 0.693 3.016 -2.500 0.748 0.0054 -0.0214 0.0011 0.0009
H20 -0.708 -0.294 6.167 -0.642 -0.450 6.256 0.0007 -0.0234 -0.0170 0.0011
H21 0.833 -3.022 4.706 0.948 -2.997 4.814 0.0133 -0.0056 0.0067 0.0011
H22 -5.441 -0.750 3.519 -5.434 -0.827 3.513 0.0186 -0.0169 -0.0047 0.0007
H23 -4.214 -4.899 5.166 -4.242 -4.926 5.108 0.0082 0.0113 -0.0130 0.0001
H24 -4.412 -2.786 -1.132 -4.424 -2.872 -1.045 0.0229 -0.0206 0.0549 0.0031
H25 -0.289 -4.198 -4.160 -0.327 -4.308 -4.099 -0.0221 -0.0291 0.0123 0.0024
H26 -3.279 -6.080 -4.241 -3.230 -5.953 -4.194 0.0091 0.0040 0.0009 0.0005
H27 -0.404 -7.493 -3.500 -0.362 -7.617 -3.611 0.0355 -0.0537 -0.0152 0.0049
H28 -1.421 3.453 3.675 -1.478 3.529 3.689 0.0118 -0.0044 -0.0101 -0.0006
H29 0.096 6.341 0.346 0.024 6.332 0.337 0.0164 -0.0331 -0.0052 -0.0004

Sum of the work: 0.1364 hartree. Energy above the relaxed shape: 0.1283 hartree

C=CC[C@H](CN)COC:

atom x y z x0 y0 z0 Fx Fy Fz work
C1 -6.127 -0.863 1.645 -6.060 -0.745 1.737 0.0268 0.0897 -0.0524 0.0038
C2 -4.589 1.177 0.756 -4.523 1.096 0.976 -0.0101 -0.1530 0.0806 0.0147
C3 -1.938 1.345 1.164 -1.732 1.146 1.428 0.1302 -0.0128 0.1118 0.0294
C4 -0.130 1.341 -1.086 -0.209 1.358 -1.024 0.0090 0.0705 0.0155 0.0007
C5 -0.801 -0.838 -2.667 -0.782 -0.790 -2.893 0.0264 0.0434 -0.1150 0.0143
N6 -0.701 -3.349 -2.094 -0.627 -3.365 -1.927 -0.0152 -0.0690 0.1044 0.0087
C7 2.893 1.666 -0.608 2.594 1.611 -0.480 -0.1010 0.0414 0.0289 0.0158
O8 3.713 -0.383 0.553 3.502 -0.586 0.745 -0.0360 -0.0602 0.0273 0.0125
C9 6.080 -0.346 1.396 6.102 -0.390 1.279 0.0735 -0.0555 -0.0996 0.0079
H10 -8.141 -0.494 1.124 -8.067 -0.691 1.359 0.0173 -0.0220 0.0153 0.0046
H11 -5.169 -2.448 2.441 -5.344 -2.357 2.778 -0.0083 -0.0113 0.0068 0.0014
H12 -5.398 2.645 0.100 -5.310 2.683 -0.062 -0.0621 0.1024 -0.0535 0.0035
H13 -0.996 -0.466 2.566 -1.159 -0.542 2.462 -0.0379 0.0446 -0.0379 0.0034
H14 -1.149 3.132 2.649 -1.260 2.767 2.621 -0.0328 -0.0428 -0.0430 0.0102
H15 -0.536 3.389 -1.895 -0.751 3.125 -1.964 0.0033 -0.0453 -0.0079 0.0059
H16 -2.555 -0.695 -3.595 -2.682 -0.526 -3.648 -0.0298 0.0215 -0.0068 0.0039
H17 0.487 -0.731 -4.395 0.513 -0.616 -4.493 -0.0078 0.0068 0.0136 -0.0004
H18 -2.424 -3.751 -0.800 -2.103 -3.706 -0.763 0.0666 0.0069 -0.0359 0.0102
H19 1.001 -3.482 -1.032 0.962 -3.563 -0.888 -0.0334 -0.0168 -0.0080 0.0008
H20 2.975 3.465 0.532 2.944 3.264 0.726 0.0103 -0.0137 -0.0058 0.0007
H21 3.747 1.867 -2.335 3.635 1.892 -2.252 0.0226 0.0123 -0.0487 -0.0031
H22 7.490 -0.332 -0.466 7.204 -0.178 -0.459 -0.0251 0.0129 0.0348 0.0047
H23 6.456 1.261 2.347 6.488 1.227 2.507 0.0206 0.0447 0.0482 0.0034
H24 6.683 -2.233 1.925 6.670 -2.116 2.234 -0.0072 0.0052 0.0272 0.0046

Sum of the work: 0.1615 hartree. Energy above the relaxed shape: 0.1718 hartree